Bond dissociation enthalpy by substituent, calculated (isolated molecules, 298.15 K, ±0.019 eV)

substituent: molecule | product | bond dissociation enthalpy (eV)
formyl: CC(C)CNCC=O | CC(C)CN[CH]C=O + [H] | 3.142
acetyl: CC(=O)CNCC(C)C | CC(=O)[CH]NCC(C)C + [H] | 3.223
carboxy: CC(C)CNCC(=O)O | CC(C)CN[CH]C(=O)O + [H] | 3.385
methoxycarbonyl: COC(=O)CNCC(C)C | COC(=O)[CH]NCC(C)C + [H] | 3.430
cyano: CC(C)CNCC#N | CC(C)CN[CH]C#N + [H] | 3.584
phenyl: CC(C)CNCc1ccccc1 | CC(C)CN[CH]c1ccccc1 + [H] | 3.631
methylsulfonyl: CC(C)CNCS(C)(=O)=O | CC(C)CN[CH]S(C)(=O)=O + [H] | 3.777
methylthio: CSCNCC(C)C | CS[CH]NCC(C)C + [H] | 3.884
aminomethyl: CC(C)CNCCN | CC(C)CN[CH]CN + [H] | 3.903
amino: CC(C)CNCN | CC(C)CN[CH]N + [H] | 3.931
trifluoromethyl: CC(C)CNCC(F)(F)F | CC(C)CN[CH]C(F)(F)F + [H] | 3.941
cyclopropyl: CC(C)CNCC1CC1 | CC(C)CN[CH]C1CC1 + [H] | 3.955
methyl: CCNCC(C)C | C[CH]NCC(C)C + [H] | 3.957
hydroxymethyl: CC(C)CNCCO | CC(C)CN[CH]CO + [H] | 3.972
ethyl: CCCNCC(C)C | CC[CH]NCC(C)C + [H] | 3.979
isopropyl: CC(C)CNCC(C)C | CC(C)[CH]NCC(C)C + [H] | 3.989
acetamido: CC(=O)NCNCC(C)C | CC(=O)N[CH]NCC(C)C + [H] | 4.025
chloro: CC(C)CNCCl | CC(C)CN[CH]Cl + [H] | 4.157
bromo: CC(C)CNCBr | CC(C)CN[CH]Br + [H] | 4.217
acetoxy: CC(=O)OCNCC(C)C | CC(=O)O[CH]NCC(C)C + [H] | 4.250

bromo: N#CCCBr | [C]#N + [CH2]CBr | 5.062
trimethylsilyl: C[Si](C)(C)CCC#N | [CH2]C[Si](C)(C)C + [C]#N | 5.140
mercapto: N#CCCS | [C]#N + [CH2]CS | 5.184
difluoromethyl: N#CCCC(F)F | [C]#N + [CH2]CC(F)F | 5.197
4-nitrophenyl: N#CCCc1ccc([N+](=O)[O-])cc1 | [C]#N + [CH2]Cc1ccc([N+](=O)[O-])cc1 | 5.224
4-pyridyl: N#CCCc1ccncc1 | [C]#N + [CH2]Cc1ccncc1 | 5.232
tert-butyl: CC(C)(C)CCC#N | [CH2]CC(C)(C)C + [C]#N | 5.234
ethynyl: C#CCCC#N | C#CC[CH2] + [C]#N | 5.238
acetyl: CC(=O)CCC#N | [CH2]CC(C)=O + [C]#N | 5.245
4-chlorophenyl: N#CCCc1ccc(Cl)cc1 | [C]#N + [CH2]Cc1ccc(Cl)cc1 | 5.249
oxiranyl: N#CCCC1CO1 | [C]#N + [CH2]CC1CO1 | 5.259
chloromethyl: N#CCCCCl | [C]#N + [CH2]CCCl | 5.263
2-furyl: N#CCCc1ccco1 | [C]#N + [CH2]Cc1ccco1 | 5.264
ethyl: CCCCC#N | [CH2]CCC + [C]#N | 5.266
hydroxy: N#CCCO | [C]#N + [CH2]CO | 5.267
propargyl: C#CCCCC#N | C#CCC[CH2] + [C]#N | 5.273
4-methoxyphenyl: COc1ccc(CCC#N)cc1 | [CH2]Cc1ccc(OC)cc1 + [C]#N | 5.278
carboxymethyl: N#CCCCC(=O)O | [C]#N + [CH2]CCC(=O)O | 5.286
allyl: C=CCCCC#N | [CH2]CCC=C + [C]#N | 5.294
hydroxymethyl: N#CCCCO | [C]#N + [CH2]CCO | 5.304

vinyl: C=CCCCCCN | [CH2]C=C + [CH2]CCCN | 3.229
ethynyl: C#CCCCCCN | C#C[CH2] + [CH2]CCCN | 3.410
dimethylamino: CN(C)CCCCCN | [CH2]N(C)C + [CH2]CCCN | 3.496
methylthio: CSCCCCCN | [CH2]SC + [CH2]CCCN | 3.531
amino: NCCCCCN | [CH2]N + [CH2]CCCN | 3.549
mercapto: NCCCCCS | [CH2]CCCN + [CH2]S | 3.605
acetamido: CC(=O)NCCCCCN | [CH2]NC(C)=O + [CH2]CCCN | 3.616
acetyl: CC(=O)CCCCCN | [CH2]C(C)=O + [CH2]CCCN | 3.680
methoxycarbonyl: COC(=O)CCCCCN | [CH2]C(=O)OC + [CH2]CCCN | 3.737
carboxy: NCCCCCC(=O)O | [CH2]CCCN + [CH2]C(=O)O | 3.739
methoxy: COCCCCCN | [CH2]OC + [CH2]CCCN | 3.745
carbamoyl: NCCCCCC(N)=O | [CH2]CCCN + [CH2]C(N)=O | 3.800
tert-butyl: CC(C)(C)CCCCCN | [CH2]C(C)(C)C + [CH2]CCCN | 3.839
isopropyl: CC(C)CCCCCN | [CH2]C(C)C + [CH2]CCCN | 3.848
ethyl: CCCCCCCN | [CH2]CC + [CH2]CCCN | 3.854
aminomethyl: NCCCCCCN | [CH2]CN + [CH2]CCCN | 3.863
acetoxy: CC(=O)OCCCCCN | [CH2]OC(C)=O + [CH2]CCCN | 3.877
bromo: NCCCCCBr | [CH2]CCCN + [CH2]Br | 3.896
nitro: NCCCCC[N+](=O)[O-] | [CH2]CCCN + [CH2][N+](=O)[O-] | 3.952
fluoro: NCCCCCF | [CH2]CCCN + [CH2]F | 3.986